Conformers (computed, isolated molecules, atoms numbered as in the SMILES, hydrogens last, ±0.1 kcal/mol)

O[C@H](c1ccc2cc(C(F)F)ccc2c1)[C@H]1CCC[C@H]2CCC[C@H]21

conformer: shape | relative energy (kcal/mol)
1: H25-O1-C2-C3 76°; O1-C2-C3-C4 172°; C7-C8-C9-F10 -12°; O1-C2-C16-C17 -54°; C2 on C16 equatorial; C21 on C20 equatorial; C23 on C24 axial | 0.00
2: H25-O1-C2-C3 -64°; O1-C2-C3-C4 -23°; C7-C8-C9-F10 128°; O1-C2-C16-C17 -60°; C2 on C16 equatorial; C21 on C20 equatorial; C23 on C24 axial | 0.00
3: H25-O1-C2-C3 52°; O1-C2-C3-C4 -64°; C7-C8-C9-F10 8°; O1-C2-C16-C17 -176°; C2 on C16 equatorial; C21 on C20 equatorial; C23 on C24 axial | 0.10
4: H25-O1-C2-C3 -51°; O1-C2-C3-C4 -47°; C7-C8-C9-F10 -123°; O1-C2-C16-C17 62°; C2 on C16 equatorial; C21 on C20 equatorial; C23 on C24 axial | 0.12
5: H25-O1-C2-C3 -50°; O1-C2-C3-C4 -47°; C7-C8-C9-F10 -130°; O1-C2-C16-C17 63°; C2 on C16 equatorial; C21 on C20 equatorial; C23 on C24 axial | 0.51

O[C@H](c1ccc2cc(C(F)F)ccc2c1)[C@@H]1CCC[C@H]2CCC[C@H]21

1: H25-O1-C2-C3 -52°; O1-C2-C3-C4 -54°; C7-C8-C9-F10 -135°; O1-C2-C16-C17 -55°; C2 on C16 axial; C21 on C20 equatorial; C23 on C24 axial | 0.00
2: H25-O1-C2-C3 -64°; O1-C2-C3-C4 162°; C7-C8-C9-F10 -13°; O1-C2-C16-C17 56°; C2 on C16 equatorial; C21 on C20 axial; C23 on C24 equatorial | 0.34
3: H25-O1-C2-C3 -51°; O1-C2-C3-C4 136°; C7-C8-C9-F10 11°; O1-C2-C16-C17 -56°; C2 on C16 axial; C21 on C20 equatorial; C23 on C24 axial | 0.48
4: H25-O1-C2-C3 -62°; O1-C2-C3-C4 -29°; C7-C8-C9-F10 -12°; O1-C2-C16-C17 58°; C2 on C16 equatorial; C21 on C20 axial; C23 on C24 equatorial | 0.85
5: H25-O1-C2-C3 -52°; O1-C2-C3-C4 -39°; C7-C8-C9-F10 119°; O1-C2-C16-C17 -168°; C2 on C16 axial; C21 on C20 equatorial; C23 on C24 axial | 1.98

O[C@H](c1ccc2cc[nH]c2c1)[C@H]1CCC[C@H]2CCCC[C@@H]21

1: H22-O1-C2-C3 -51°; O1-C2-C3-C4 -34°; O1-C2-C12-C13 63°; C2 on C12 equatorial; C17 on C16 equatorial; C20 on C21 equatorial; C15 on C16 equatorial; C12 on C21 equatorial | 0.00
2: H22-O1-C2-C3 178°; O1-C2-C3-C4 -33°; O1-C2-C12-C13 62°; C2 on C12 equatorial; C17 on C16 equatorial; C20 on C21 equatorial; C15 on C16 equatorial; C12 on C21 equatorial | 1.32
3: H22-O1-C2-C3 -49°; O1-C2-C3-C4 139°; O1-C2-C12-C13 156°; C2 on C12 equatorial; C17 on C16 equatorial; C20 on C21 equatorial; C15 on C16 equatorial; C12 on C21 equatorial | 1.38
4: H22-O1-C2-C3 -43°; O1-C2-C3-C4 -51°; O1-C2-C12-C13 159°; C2 on C12 equatorial; C17 on C16 equatorial; C20 on C21 equatorial; C15 on C16 equatorial; C12 on C21 equatorial | 1.39
5: H22-O1-C2-C3 66°; O1-C2-C3-C4 8°; O1-C2-C12-C13 -74°; C2 on C12 equatorial; C17 on C16 equatorial; C20 on C21 equatorial; C15 on C16 equatorial; C12 on C21 equatorial | 2.71

O[C@H](c1ccc2cc[nH]c2c1)[C@@H]1CCC[C@H]2CCCC[C@H]21

1: H22-O1-C2-C3 178°; O1-C2-C3-C4 -55°; O1-C2-C12-C13 -63°; C2 on C12 axial; C17 on C16 equatorial; C20 on C21 axial; C15 on C16 axial; C12 on C21 equatorial | 0.00
2: H22-O1-C2-C3 -56°; O1-C2-C3-C4 157°; O1-C2-C12-C13 64°; C2 on C12 axial; C17 on C16 equatorial; C20 on C21 axial; C15 on C16 axial; C12 on C21 equatorial | 0.13
3: H22-O1-C2-C3 -52°; O1-C2-C3-C4 -28°; O1-C2-C12-C13 65°; C2 on C12 axial; C17 on C16 equatorial; C20 on C21 axial; C15 on C16 axial; C12 on C21 equatorial | 0.65
4: H22-O1-C2-C3 -48°; O1-C2-C3-C4 145°; O1-C2-C12-C13 -166°; C2 on C12 axial; C17 on C16 equatorial; C20 on C21 axial; C15 on C16 axial; C12 on C21 equatorial | 0.76
5: H22-O1-C2-C3 -175°; O1-C2-C3-C4 163°; O1-C2-C12-C13 63°; C2 on C12 axial; C17 on C16 equatorial; C20 on C21 axial; C15 on C16 axial; C12 on C21 equatorial | 1.61

O[C@H](c1ccc2ccccc2c1)[C@H]1CCC[C@@H]2[C@H]1C[C@H]1CS[C@@H]12

1: H24-O1-C2-C3 -51°; O1-C2-C3-C4 -50°; O1-C2-C13-C14 -175°; C2 on C13 equatorial; C23 on C17 equatorial; C19 on C18 axial | 0.00
2: H24-O1-C2-C3 -49°; O1-C2-C3-C4 139°; O1-C2-C13-C14 -177°; C2 on C13 equatorial; C23 on C17 equatorial; C19 on C18 axial | 0.50
3: H24-O1-C2-C3 -61°; O1-C2-C3-C4 164°; O1-C2-C13-C14 -54°; C2 on C13 equatorial; C23 on C17 equatorial; C19 on C18 axial | 1.29
4: H24-O1-C2-C3 -177°; O1-C2-C3-C4 137°; O1-C2-C13-C14 -177°; C2 on C13 equatorial; C23 on C17 equatorial; C19 on C18 axial | 2.35
5: H24-O1-C2-C3 -49°; O1-C2-C3-C4 -50°; O1-C2-C13-C14 -174° | 3.87

O[C@H](c1ccc2ccccc2c1)[C@H]1CCC[C@@H]2[C@H]1C[C@@H]1CS[C@H]12

1: H24-O1-C2-C3 -50°; O1-C2-C3-C4 -54°; O1-C2-C13-C14 -178° | 0.00
2: H24-O1-C2-C3 -49°; O1-C2-C3-C4 138°; O1-C2-C13-C14 -179° | 0.51
3: H24-O1-C2-C3 -61°; O1-C2-C3-C4 165°; O1-C2-C13-C14 -57° | 1.65
4: H24-O1-C2-C3 180°; O1-C2-C3-C4 -52°; O1-C2-C13-C14 -178° | 1.82